**Conformers (calculated, isolated molecules, atoms numbered as in the SMILES, hydrogens last, from a machine-learned potential, ±0.4 kJ/mol)**

**N#Cc1ccc(/C=C/C=C\C=C\Br)cc1**

conformer: shape | relative energy (kJ/mol)
- 1: C5-C6-C7-C8 175°; C7-C8-C9-C10 180°; C9-C10-C11-C12 180° | 0.00
- 2: C5-C6-C7-C8 -179°; C7-C8-C9-C10 -174°; C9-C10-C11-C12 42° | 11.67
- 3: C5-C6-C7-C8 15°; C7-C8-C9-C10 39°; C9-C10-C11-C12 -173° | 13.60

**CS(=O)(=O)CCCc1ccc(C(F)(F)F)cc1**

- 1: C1-S2-C5-C6 -170°; S2-C5-C6-C7 -71°; C5-C6-C7-C8 -59°; C6-C7-C8-C9 -75°; C10-C11-C12-F13 -148° | 0.00
- 2: C1-S2-C5-C6 61°; S2-C5-C6-C7 69°; C5-C6-C7-C8 59°; C6-C7-C8-C9 78°; C10-C11-C12-F13 32° | 3.99
- 3: C1-S2-C5-C6 -177°; S2-C5-C6-C7 -179°; C5-C6-C7-C8 -59°; C6-C7-C8-C9 110°; C10-C11-C12-F13 -32° | 4.90
- 4: C1-S2-C5-C6 70°; S2-C5-C6-C7 176°; C5-C6-C7-C8 64°; C6-C7-C8-C9 73°; C10-C11-C12-F13 32° | 5.96
- 5: C1-S2-C5-C6 69°; S2-C5-C6-C7 179°; C5-C6-C7-C8 63°; C6-C7-C8-C9 73°; C10-C11-C12-F13 169° | 5.96

**Cc1ccccc1[Si@@](C)(CC(N)=O)[C@@H](O)/C=N\O**

- 1: C6-C7-Si8-C9 139°; C7-Si8-C10-C11 46°; Si8-C10-C11-N12 -110°; C10-C11-N12-H31 9°; C7-Si8-C14-O15 -58°; hydrogen bond O15-H···O13 1.81 Å | 0.00
- 2: C6-C7-Si8-C9 -139°; C7-Si8-C10-C11 83°; Si8-C10-C11-N12 -118°; C10-C11-N12-H31 -176°; C7-Si8-C14-O15 -164°; hydrogen bond O15-H···O13 1.87 Å | 1.40
- 3: C6-C7-Si8-C9 55°; C7-Si8-C10-C11 -169°; Si8-C10-C11-N12 135°; C10-C11-N12-H31 178°; C7-Si8-C14-O15 135°; hydrogen bond O15-H···O13 2.01 Å | 8.17
- 4: C6-C7-Si8-C9 126°; C7-Si8-C10-C11 18°; Si8-C10-C11-N12 76°; C10-C11-N12-H31 -18°; C7-Si8-C14-O15 -62°; hydrogen bond N12-H···O15 2.12 Å | 8.82
- 5: C6-C7-Si8-C9 115°; C7-Si8-C10-C11 65°; Si8-C10-C11-N12 -88°; C10-C11-N12-H31 167°; C7-Si8-C14-O15 64°; hydrogen bond O15-H···O18 1.88 Å | 10.01

**Cc1ccccc1[Si@@](C)(CC(N)=O)[C@H](O)/C=N\O**

- 1: C6-C7-Si8-C9 -101°; C7-Si8-C10-C11 57°; Si8-C10-C11-N12 -140°; C10-C11-N12-H31 -177°; C7-Si8-C14-O15 -34°; hydrogen bond O15-H···O13 1.89 Å | 0.00
- 2: C6-C7-Si8-C9 113°; C7-Si8-C10-C11 47°; Si8-C10-C11-N12 -126°; C10-C11-N12-H31 -10°; C7-Si8-C14-O15 -53°; hydrogen bond O15-H···O13 1.81 Å | 1.54
- 3: C6-C7-Si8-C9 -144°; C7-Si8-C10-C11 -167°; Si8-C10-C11-N12 117°; C10-C11-N12-H31 8°; C7-Si8-C14-O15 170°; hydrogen bond O15-H···O13 1.84 Å | 4.26
- 4: C6-C7-Si8-C9 7°; C7-Si8-C10-C11 75°; Si8-C10-C11-N12 66°; C10-C11-N12-H31 176°; C7-Si8-C14-O15 -171°; hydrogen bond N12-H···O15 2.02 Å; hydrogen bond O15-H···O18 1.85 Å | 7.21
- 5: C6-C7-Si8-C9 135°; C7-Si8-C10-C11 71°; Si8-C10-C11-N12 -101°; C10-C11-N12-H31 171°; C7-Si8-C14-O15 -158°; hydrogen bond O15-H···O13 1.82 Å; hydrogen bond O18-H···O15 1.76 Å | 11.39

**CO/C(C[N+](=O)[O-])=N\CCC(C)=O**

- 1: C1-O2-C3-C4 48°; O2-C3-C4-N5 53°; C3-C4-N5-O6 -118°; C3-N8-C9-C10 124°; N8-C9-C10-C11 -67° | 0.00
- 2: C1-O2-C3-C4 2°; O2-C3-C4-N5 72°; C3-C4-N5-O6 -168°; C3-N8-C9-C10 171°; N8-C9-C10-C11 -69° | 1.89
- 3: C1-O2-C3-C4 -3°; O2-C3-C4-N5 73°; C3-C4-N5-O6 11°; C3-N8-C9-C10 -176°; N8-C9-C10-C11 -178° | 4.21
- 4: C1-O2-C3-C4 -1°; O2-C3-C4-N5 74°; C3-C4-N5-O6 8°; C3-N8-C9-C10 81°; N8-C9-C10-C11 50° | 4.87

**CO[C@@H](C(N)=O)[C@@]1(O)C[C@@H](O)C1(C#N)C#N**

- 1: C1-O2-C3-C4 114°; O2-C3-C4-N5 -7°; C3-C4-N5-H21 177°; O2-C3-C7-O8 175°; C3-C7-O8-H23 44°; hydrogen bond O8-H···O6 1.83 Å | 0.00
- 2: C1-O2-C3-C4 106°; O2-C3-C4-N5 -4°; C3-C4-N5-H21 177°; O2-C3-C7-O8 179°; C3-C7-O8-H23 39°; hydrogen bond O8-H···O6 1.82 Å | 2.56
- 3: C1-O2-C3-C4 -67°; O2-C3-C4-N5 -37°; C3-C4-N5-H21 -178°; O2-C3-C7-O8 -82°; C3-C7-O8-H23 -59°; hydrogen bond O8-H···O6 1.98 Å | 2.99
- 4: C1-O2-C3-C4 86°; O2-C3-C4-N5 3°; C3-C4-N5-H21 168°; O2-C3-C7-O8 64°; C3-C7-O8-H23 -55° | 6.82
- 5: C1-O2-C3-C4 121°; O2-C3-C4-N5 -18°; C3-C4-N5-H21 15°; O2-C3-C7-O8 -82°; C3-C7-O8-H23 -64°; hydrogen bond O8-H···O6 2.18 Å | 7.28